Calculated bond strengths (gas phase, 298.15 K, some bonds left out, from a machine-learned potential, ±2 kJ/mol):

COC(=O)C1(C(N)=O)CC1S

bond  radicals formed                                    bond dissociation enthalpy (kJ/mol)
N-H   COC(=O)C1(C([NH])=O)CC1S + [H] (hydrogen atom)     482.6
C-H   COC(=O)C1(C(N)=O)[CH]C1S + [H] (hydrogen atom)     463.1
C-N   COC(=O)C1([C]=O)CC1S + [NH2] (amino radical)       429.6
C-H   COC(=O)C1(C(N)=O)C[C]1S + [H] (hydrogen atom)      425.8
C-C   CO[C]=O + NC(=O)[C]1CC1S                           424.4
C-O   C[O] (methoxy radical) + NC(=O)C1([C]=O)CC1S       418.8
C-H   [CH2]OC(=O)C1(C(N)=O)CC1S + [H] (hydrogen atom)    418.7
C-C   COC(=O)[C]1CC1S + N[C]=O                           403.8
C-O   [CH3] (methyl radical) + NC(=O)C1(C([O])=O)CC1S    372.7
S-H   COC(=O)C1(C(N)=O)CC1[S] + [H] (hydrogen atom)      355.1
C-S   COC(=O)C1(C(N)=O)[CH]C1 + [SH] (sulfanyl radical)  346.4

COC(=O)C1(C(O)c2cccnn2)OCCCS1

bond  radicals formed                                          bond dissociation enthalpy (kJ/mol)
C-H   COC(=O)C1(C(O)c2c[c]cnn2)OCCCS1 + [H] (hydrogen atom)    468.5
C-H   COC(=O)C1(C(O)c2[c]ccnn2)OCCCS1 + [H] (hydrogen atom)    466.7
O-H   COC(=O)C1(C([O])c2cccnn2)OCCCS1 + [H] (hydrogen atom)    459.2
C-H   COC(=O)C1(C(O)c2cc[c]nn2)OCCCS1 + [H] (hydrogen atom)    458.0
C-H   [CH2]OC(=O)C1(C(O)c2cccnn2)OCCCS1 + [H] (hydrogen atom)  418.9
C-H   COC(=O)C1(C(O)c2cccnn2)OC[CH]CS1 + [H] (hydrogen atom)   417.8
C-O   C[O] (methoxy radical) + O=[C]C1(C(O)c2cccnn2)OCCCS1     413.6
C-C   COC(=O)C1([CH]O)OCCCS1 + [c]1cccnn1                      412.7
C-H   COC(=O)C1(C(O)c2cccnn2)O[CH]CCS1 + [H] (hydrogen atom)   409.4
C-H   COC(=O)C1(C(O)c2cccnn2)OCC[CH]S1 + [H] (hydrogen atom)   391.0
C-O   COC(=O)C1([CH]c2cccnn2)OCCCS1 + [OH] (hydroxyl radical)  370.9
C-H   COC(=O)C1([C](O)c2cccnn2)OCCCS1 + [H] (hydrogen atom)    348.6
C-C   CO[C]=O + OC([C]1OCCCS1)c1cccnn1                         344.2
C-O   [CH3] (methyl radical) + [O]C(=O)C1(C(O)c2cccnn2)OCCCS1  340.8